## Computed geometry (isolated molecules, Å, at the energy minimum)

19
C6H8O5
H 3.3864 -2.5971 0.3630
H -3.2744 1.8000 -2.4826
H -1.4041 3.1616 -1.4075
O -3.3479 0.9022 -0.6803
C 1.8516 -1.2055 0.8063
H -0.8747 0.0383 1.9707
O 0.6378 -1.1634 1.4047
C -1.3793 2.0732 -1.3839
C -2.7849 1.5435 -1.5268
C 2.4083 -2.5930 0.8293
O -0.4648 -0.3553 -0.9839
H 1.7316 -3.2557 0.2941
H 0.6629 0.8925 1.6986
H -0.7785 1.7124 -2.2197
C -0.4310 0.4161 -0.0689
C 0.0090 0.1008 1.3409
H 2.4774 -2.9461 1.8556
O -0.8034 1.7088 -0.1445
O 2.3783 -0.2332 0.3349
SMILES: CC(=O)OCC(=O)OCC=O

24
C7H12O5
H -1.9389 -0.2811 1.2943
H -3.3748 -0.2550 -2.1936
H -4.0123 0.3657 0.0793
C 1.4282 1.1422 -0.1488
O -0.8022 1.2604 0.5075
C -2.0896 0.7120 0.8785
H -2.4519 1.3777 1.6561
H 1.6431 1.8444 0.6532
H 1.2890 1.6832 -1.0814
C -2.6161 -0.2641 -1.4128
O -2.4997 -1.5997 -0.9719
H -1.6501 -1.6733 -0.5239
O 0.0336 -0.8026 0.1246
C 0.1534 0.3951 0.1796
O 2.5259 -0.0796 1.8612
H -3.1510 1.6920 -0.7010
C 4.0066 -1.3606 0.4544
O 2.5008 0.2480 -0.3602
C -3.0384 0.6830 -0.2987
H 3.5883 -2.1235 -0.1985
C 2.9482 -0.3529 0.7700
H -1.6810 0.0786 -1.8674
H 4.8271 -0.8816 -0.0751
H 4.3617 -1.8084 1.3749
SMILES: CC(=O)OCC(=O)OCCCO

30
C12H14O4
H 1.7249 -1.5689 3.6313
H -1.5090 3.3324 1.1135
C -0.4147 2.2061 -2.4510
H 2.5228 -1.8203 1.3154
C 1.0732 -1.7434 -0.9805
C -0.7815 -1.4401 0.7007
H 1.7336 -2.6091 -1.0712
H 0.2407 -1.8987 -1.6666
C -1.2342 -1.2989 2.0095
C 1.0196 -1.5279 2.8130
H -2.5058 1.8811 1.4379
C 1.8634 -0.5282 -1.4316
C 0.5726 -1.6237 0.4343
C 1.4672 -1.6685 1.5056
H -2.2896 -1.1562 2.1970
O -0.6461 2.6367 -1.1183
H -0.6867 -1.2339 4.0855
H -0.7407 1.7931 1.5153
C -1.5853 2.2547 1.0034
C -1.5151 1.8586 -0.4358
O -2.1141 0.9496 -0.9499
O 0.4526 0.2813 -3.5593
H -1.3471 2.0517 -2.9865
H 2.6743 -0.3097 -0.7409
C -0.3359 -1.3403 3.0687
H -1.4845 -1.3864 -0.1188
H 0.1573 2.9992 -2.9258
C 0.3888 0.9252 -2.5457
O 1.0435 0.6550 -1.4137
H 2.2558 -0.6704 -2.4354
SMILES: CC(=O)OCC(=O)OCCc1ccccc1

25
C7H13NO4
C 1.3452 1.3360 0.8278
C 2.3748 -0.7667 0.2788
H 1.6075 -1.1838 -0.3834
H 2.8968 -1.5907 0.7623
C 0.3523 1.2459 -1.3468
O -0.9711 -1.3823 -1.1190
H -3.0060 -0.3849 0.9072
H 0.0152 -1.0207 1.5562
H 0.4540 0.0662 2.8937
H -1.2128 1.9584 -2.5932
O 1.4008 1.4633 -1.8984
H -0.6790 0.2973 -2.9280
H 2.1123 1.8366 0.2465
C 0.8489 -0.6102 2.1371
H -3.0174 -2.0505 0.2836
C -0.9154 1.0142 -2.1456
O -2.0259 0.5832 -1.3722
H 1.3530 -1.4332 2.6403
C -3.0635 -1.0022 0.0119
H 3.0846 -0.2021 -0.3209
H -4.0018 -0.7760 -0.4880
H 0.9974 1.9519 1.6512
C -1.9069 -0.6652 -0.8751
O 0.1479 1.2188 -0.0323
N 1.8091 0.0967 1.3063
SMILES: CC(=O)OCC(=O)OCN(C)C

18
C5H8O5
H -3.4329 -0.5151 1.9060
H 1.9393 2.0935 0.8744
O 2.8206 1.7450 0.7060
H -3.7113 -1.4476 0.4134
C -3.1665 -0.6194 0.8610
H 3.8451 1.0013 -0.8434
C 0.7668 0.1891 -0.5589
H -3.4242 0.2845 0.3134
H 0.4972 -1.8635 -0.0758
O -0.9117 -0.9361 1.6528
C 2.8283 1.2696 -0.5857
C 0.0608 -1.1329 -0.7539
C -1.6952 -0.8610 0.7457
O 0.2244 1.2342 -0.3077
H 0.1983 -1.4613 -1.7806
O -1.3309 -0.9997 -0.5535
O 2.0851 0.0384 -0.7188
H 2.4068 1.9811 -1.2945
SMILES: CC(=O)OCC(=O)OCO

27
C9H14O4
H -4.2726 0.1990 -2.0938
H -2.2184 -2.6994 0.8137
H 1.8603 -1.1842 0.5235
O -2.6530 -1.3479 -0.6869
C 3.5992 0.9538 -0.2136
H 2.4053 0.7228 2.1410
C -0.0718 -0.3795 0.2422
O -4.5804 -1.4953 0.4486
H -2.2691 -0.9708 1.3020
H 3.9748 1.2139 -1.2009
H 1.4457 -0.8403 -1.1381
H 1.5555 2.2312 1.7473
C -3.9929 -1.2519 -0.5737
H -4.2906 -1.4605 -2.6721
C 2.0697 0.8967 -0.0075
H -5.6912 -0.8253 -1.7682
C 1.3839 -0.4430 -0.1218
C -1.9888 -1.6786 0.5281
H 4.0658 0.0228 0.1116
O -0.6992 0.6125 0.4899
C -4.6119 -0.8089 -1.8630
O -0.6157 -1.6299 0.2571
C 3.6587 2.0195 0.9029
H 1.5753 1.6258 -0.6499
C 2.2859 1.5092 1.3935
H 3.5801 3.0247 0.4921
H 4.4954 1.9835 1.5961
SMILES: CC(=O)OCOC(=O)CC1CCC1